Reaction thermochemistry (computed, gas phase, 298.15 K, from a machine-learned potential, ±1.9 kJ/mol):

{"reaction": "C=C=CC#N + Br (hydrogen bromide) → CC(Br)=CC#N", "type": "addition of hydrogen bromide to the C=C bond", "heat_of_reaction_kj_per_mol": -129}
{"reaction": "C=C=CC#N + BrBr (bromine) → C=C(Br)C(Br)C#N", "type": "addition of bromine to the C=C bond", "heat_of_reaction_kj_per_mol": -130}